Calculated electron affinities of radicals (isolated molecules, 298.15 K, ±2 kJ/mol):

radical: anion; electron affinity (kJ/mol)
- COC(=O)C1CC1N[O]: COC(=O)C1CC1N[O-]; 87
- COC(=O)[C]1CC(CO)N1: COC(=O)[C-]1CC(CO)N1; 112
- COC(=O)C1CC(CO)[N]1: COC(=O)C1CC(CO)[N-]1; 157
- COC(=O)[C]1CC1N: COC(=O)[C-]1CC1N; 171
- COC(=O)[C]1CC(Cl)C1: COC(=O)[C-]1CC(Cl)C1; 176
- COC(=O)[C]1CC1NO: COC(=O)[C-]1CC1NO; 207
- COC(=O)[C]1CC(O)(F)NCC1F: COC(=O)[C-]1CC(O)(F)NCC1F; 217
- COC(=O)C1CC(C[O])N1: COC(=O)C1CC(C[O-])N1; 231
- COC(=O)[C]1CC1(C)SB(O)O: COC(=O)[C-]1CC1(C)SB(O)O; 235
- COC(=O)[C]1CC1(C(C(=O)O)c1snc(C#N)c1CN)C(C)(C)C: COC(=O)[C-]1CC1(C(C(=O)O)c1snc(C#N)c1CN)C(C)(C)C; 238
- COC(=O)C1CC1([C](C(=O)O)c1snc(C#N)c1CN)C(C)(C)C: COC(=O)C1CC1([C-](C(=O)O)c1snc(C#N)c1CN)C(C)(C)C; 292
- COC(=O)C1CC1(C)SB([O])O: COC(=O)C1CC1(C)SB([O-])O; 342
- COC(=O)C1CC1(C(C([O])=O)c1snc(C#N)c1CN)C(C)(C)C: COC(=O)C1CC1(C(C(=O)[O-])c1snc(C#N)c1CN)C(C)(C)C; 441